# Conformers (calculated, gas phase, atoms numbered as in the SMILES, hydrogens last, from a machine-learned potential, ±0.4 kJ/mol)

## CN(C)[C@H]1N[C@@H]1[N+](=O)[O-]

{"conformer": "1", "shape": "C1-N2-C4-N5 75°; N5-C6-N7-O8 -18°", "delta_e_kj_per_mol": 0.0}
{"conformer": "2", "shape": "C1-N2-C4-N5 -163°; N5-C6-N7-O8 -17°", "delta_e_kj_per_mol": 0.2}
{"conformer": "3", "shape": "C1-N2-C4-N5 83°; N5-C6-N7-O8 -36°", "delta_e_kj_per_mol": 8.5}
{"conformer": "4", "shape": "C1-N2-C4-N5 -48°; N5-C6-N7-O8 -37°", "delta_e_kj_per_mol": 20.8}

## CN(C)[C@H]1N[C@@H]1c1ccc(C(F)(F)F)cc1

{"conformer": "1", "shape": "C1-N2-C4-N5 -156°; N5-C6-C7-C8 168°; C9-C10-C11-F12 -56°", "delta_e_kj_per_mol": 0.0}
{"conformer": "2", "shape": "C1-N2-C4-N5 -159°; N5-C6-C7-C8 -123°; C9-C10-C11-F12 32°", "delta_e_kj_per_mol": 13.1}
{"conformer": "3", "shape": "C1-N2-C4-N5 76°; N5-C6-C7-C8 172°; C9-C10-C11-F12 -61°", "delta_e_kj_per_mol": 14.0}
{"conformer": "4", "shape": "C1-N2-C4-N5 76°; N5-C6-C7-C8 -126°; C9-C10-C11-F12 31°", "delta_e_kj_per_mol": 16.0}
{"conformer": "5", "shape": "C1-N2-C4-N5 -38°; N5-C6-C7-C8 -116°; C9-C10-C11-F12 -91°", "delta_e_kj_per_mol": 18.9}

## CN(C)[C@H]1N[C@H]1c1ccc(Cl)cc1

{"conformer": "1", "shape": "C1-N2-C4-N5 80°; N5-C6-C7-C8 13°", "delta_e_kj_per_mol": 0.0}
{"conformer": "2", "shape": "C1-N2-C4-N5 -154°; N5-C6-C7-C8 26°", "delta_e_kj_per_mol": 6.4}
{"conformer": "3", "shape": "C1-N2-C4-N5 -161°; N5-C6-C7-C8 160°", "delta_e_kj_per_mol": 15.1}

## CN(C)[C@H]1N[C@H]1c1ccc(N)cc1

{"conformer": "1", "shape": "C1-N2-C4-N5 -153°; N5-C6-C7-C8 -153°; C9-C10-N11-H25 156°", "delta_e_kj_per_mol": 0.0}
{"conformer": "2", "shape": "C1-N2-C4-N5 84°; N5-C6-C7-C8 27°; C9-C10-N11-H25 156°", "delta_e_kj_per_mol": 0.4}

## CN(C)[C@H]1N[C@@H]1c1ccc(N)cc1

{"conformer": "1", "shape": "C1-N2-C4-N5 82°; N5-C6-C7-C8 167°; C9-C10-N11-H25 -156°", "delta_e_kj_per_mol": 0.0}
{"conformer": "2", "shape": "C1-N2-C4-N5 83°; N5-C6-C7-C8 167°; C9-C10-N11-H25 27°", "delta_e_kj_per_mol": 0.3}
{"conformer": "3", "shape": "C1-N2-C4-N5 -50°; N5-C6-C7-C8 -125°; C9-C10-N11-H25 -27°", "delta_e_kj_per_mol": 12.1}
{"conformer": "4", "shape": "C1-N2-C4-N5 -54°; N5-C6-C7-C8 170°; C9-C10-N11-H25 -156°", "delta_e_kj_per_mol": 14.1}
{"conformer": "5", "shape": "C1-N2-C4-N5 -164°; N5-C6-C7-C8 -114°; C9-C10-N11-H25 156°", "delta_e_kj_per_mol": 14.8}

## CN(C)[C@H]1N[C@H]1c1ccccc1

{"conformer": "1", "shape": "C1-N2-C4-N5 79°; N5-C6-C7-C8 -168°", "delta_e_kj_per_mol": 0.0}
{"conformer": "2", "shape": "C1-N2-C4-N5 -153°; N5-C6-C7-C8 25°", "delta_e_kj_per_mol": 5.0}
{"conformer": "3", "shape": "C1-N2-C4-N5 -161°; N5-C6-C7-C8 -22°", "delta_e_kj_per_mol": 14.1}
{"conformer": "4", "shape": "C1-N2-C4-N5 -44°; N5-C6-C7-C8 -18°", "delta_e_kj_per_mol": 14.9}